A relaxed molecule, computed positions (Å). Atoms in the order of the SMILES, hydrogens last

| atom | x (Å) | y (Å) | z (Å) |
| --- | --- | --- | --- |
| C1 | 2.15 | -0.04 | 0.20 |
| C2 | 0.76 | 0.12 | 0.84 |
| C3 | 0.48 | 1.57 | 1.20 |
| N4 | 0.29 | 2.39 | 0.00 |
| Si5 | -0.60 | -0.66 | -0.22 |
| C6 | -0.51 | -2.52 | 0.04 |
| C7 | -0.37 | -0.31 | -2.04 |
| C8 | -2.27 | -0.04 | 0.34 |
| H9 | 2.21 | 0.49 | -0.75 |
| H10 | 2.38 | -1.08 | -0.01 |
| H11 | 2.93 | 0.35 | 0.86 |
| H12 | 0.77 | -0.45 | 1.78 |
| H13 | 1.29 | 1.94 | 1.85 |
| H14 | -0.44 | 1.62 | 1.78 |
| H15 | 1.16 | 2.45 | -0.51 |
| H16 | 0.05 | 3.34 | 0.26 |
| H17 | 0.47 | -2.91 | -0.26 |
| H18 | -1.27 | -3.03 | -0.55 |
| H19 | -0.66 | -2.78 | 1.08 |
| H20 | -0.45 | 0.76 | -2.24 |
| H21 | 0.61 | -0.64 | -2.39 |
| H22 | -1.12 | -0.83 | -2.63 |
| H23 | -2.36 | 1.03 | 0.18 |
| H24 | -2.43 | -0.24 | 1.41 |
| H25 | -3.07 | -0.54 | -0.21 |

Bonds of each atom but hydrogen, with their lengths:
C1: C2 1.54, H9 1.09, H10 1.09, H11 1.09
C2: C1 1.54, C3 1.52, Si5 1.89, H12 1.10
C3: C2 1.52, N4 1.47, H13 1.10, H14 1.09
N4: C3 1.47, H15 1.01, H16 1.01
Si5: C2 1.89, C6 1.88, C7 1.87, C8 1.87
C6: Si5 1.88, H17 1.10, H18 1.09, H19 1.08
C7: Si5 1.87, H20 1.09, H21 1.09, H22 1.09
C8: Si5 1.87, H23 1.09, H24 1.10, H25 1.09

SMILES: C[C@@H](CN)[Si](C)(C)C